**Calculated effects of one substituent (gas phase, 298.15 K, ±2 kJ/mol)**

**Bond dissociation enthalpy**

substituent,molecule,product,bond dissociation enthalpy (kJ/mol)
dimethylamino,Cc1ccnc(N(C)C)c1,Cc1[c]c(N(C)C)ncc1 + [H],465.2
phenyl,Cc1ccnc(-c2ccccc2)c1,Cc1[c]c(-c2ccccc2)ncc1 + [H],466.9
tert-butyl,Cc1ccnc(C(C)(C)C)c1,Cc1[c]c(C(C)(C)C)ncc1 + [H],467.0
ethyl,CCc1cc(C)ccn1,CCc1[c]c(C)ccn1 + [H],471.2
isopropyl,Cc1ccnc(C(C)C)c1,Cc1[c]c(C(C)C)ncc1 + [H],471.5
aminomethyl,Cc1ccnc(CN)c1,Cc1[c]c(CN)ncc1 + [H],471.6
vinyl,C=Cc1cc(C)ccn1,C=Cc1[c]c(C)ccn1 + [H],471.7
amino,Cc1ccnc(N)c1,Cc1[c]c(N)ncc1 + [H],472.5
H,Cc1ccncc1,Cc1[c]cncc1 + [H],472.9
hydroxymethyl,Cc1ccnc(CO)c1,Cc1[c]c(CO)ncc1 + [H],473.6
mercapto,Cc1ccnc(S)c1,Cc1[c]c(S)ncc1 + [H],474.8
methylthio,CSc1cc(C)ccn1,CSc1[c]c(C)ccn1 + [H],474.9
ethynyl,C#Cc1cc(C)ccn1,C#Cc1[c]c(C)ccn1 + [H],476.1
acetamido,CC(=O)Nc1cc(C)ccn1,CC(=O)Nc1[c]c(C)ccn1 + [H],477.1
cyano,Cc1ccnc(C#N)c1,Cc1[c]c(C#N)ncc1 + [H],478.7
methoxycarbonyl,COC(=O)c1cc(C)ccn1,COC(=O)c1[c]c(C)ccn1 + [H],480.0
acetyl,CC(=O)c1cc(C)ccn1,CC(=O)c1[c]c(C)ccn1 + [H],480.6
fluoro,Cc1ccnc(F)c1,Cc1[c]c(F)ncc1 + [H],481.1
nitro,Cc1ccnc([N+](=O)[O-])c1,Cc1[c]c([N+](=O)[O-])ncc1 + [H],481.6
carbamoyl,Cc1ccnc(C(N)=O)c1,Cc1[c]c(C(N)=O)ncc1 + [H],483.1

substituent,molecule,product,bond dissociation enthalpy (kJ/mol)
phenyl,CCCC(C)Cc1ccccc1,CCCC(C)[CH]c1ccccc1 + [H],369.2
ethynyl,C#CCC(C)CCC,C#C[CH]C(C)CCC + [H],373.6
formyl,CCCC(C)CC=O,CCCC(C)[CH]C=O + [H],377.0
acetyl,CCCC(C)CC(C)=O,CCCC(C)[CH]C(C)=O + [H],382.6
amino,CCCC(C)CN,CCCC(C)[CH]N + [H],385.7
cyano,CCCC(C)CC#N,CCCC(C)[CH]C#N + [H],391.2
carbamoyl,CCCC(C)CC(N)=O,CCCC(C)[CH]C(N)=O + [H],394.1
methoxycarbonyl,CCCC(C)CC(=O)OC,CCCC(C)[CH]C(=O)OC + [H],394.3
acetamido,CCCC(C)CNC(C)=O,CCCC(C)[CH]NC(C)=O + [H],396.1
methoxy,CCCC(C)COC,CCCC(C)[CH]OC + [H],397.8
cyclopropyl,CCCC(C)CC1CC1,CCCC(C)[CH]C1CC1 + [H],403.6
nitro,CCCC(C)C[N+](=O)[O-],CCCC(C)[CH][N+](=O)[O-] + [H],405.1
tert-butyl,CCCC(C)CC(C)(C)C,CCCC(C)[CH]C(C)(C)C + [H],406.4
chloro,CCCC(C)CCl,CCCC(C)[CH]Cl + [H],408.9
acetoxy,CCCC(C)COC(C)=O,CCCC(C)[CH]OC(C)=O + [H],410.1
methyl,CCCC(C)CC,C[CH]C(C)CCC + [H],410.6
ethyl,CCCC(C)CCC,CC[CH]C(C)CCC + [H],413.1
aminomethyl,CCCC(C)CCN,CCCC(C)[CH]CN + [H],413.2
methylsulfonyl,CCCC(C)CS(C)(=O)=O,CCCC(C)[CH]S(C)(=O)=O + [H],413.5
benzyl,CCCC(C)CCc1ccccc1,CCCC(C)[CH]Cc1ccccc1 + [H],415.3

**Deprotonation enthalpy**

substituent,molecule,product,deprotonation enthalpy (kJ/mol)
2-thienyl,C=C(C)CNC(=O)C(N)c1cccs1,C=C(C)CNC(=O)[C-](N)c1cccs1,1497.4
dimethylphosphino,C=C(C)CNC(=O)C(N)P(C)C,C=C(C)CNC(=O)[C-](N)P(C)C,1509.1
phenoxy,C=C(C)CNC(=O)C(N)Oc1ccccc1,C=C(C)CNC(=O)[C-](N)Oc1ccccc1,1541.2
isopropyl,C=C(C)CNC(=O)C(N)C(C)C,C=C(C)CNC(=O)[C-](N)C(C)C,1564.9
tert-butyl,C=C(C)CNC(=O)C(N)C(C)(C)C,C=C(C)CNC(=O)[C-](N)C(C)(C)C,1567.4
H,C=C(C)CNC(=O)CN,C=C(C)CNC(=O)[CH-]N,1571.4
fluoro,C=C(C)CNC(=O)C(N)F,C=C(C)CNC(=O)[C-](N)F,1579.1